Computed bond dissociation enthalpy by substituent (isolated molecules, 298.15 K, machine-learned potential, ±0.7 kcal/mol):

substituent: molecule; product; bond dissociation enthalpy (kcal/mol)
- mercapto: COC(=O)c1cccc(S(=O)(=O)NCS)c1; COC(=O)c1cccc([S](=O)=O)c1 + [NH]CS; 72.8
- amino: COC(=O)c1cccc(S(=O)(=O)NCN)c1; COC(=O)c1cccc([S](=O)=O)c1 + [NH]CN; 73.4
- nitro: COC(=O)c1cccc(S(=O)(=O)NC[N+](=O)[O-])c1; COC(=O)c1cccc([S](=O)=O)c1 + [NH]C[N+](=O)[O-]; 73.9
- cyano: COC(=O)c1cccc(S(=O)(=O)NCC#N)c1; COC(=O)c1cccc([S](=O)=O)c1 + N#CC[NH]; 74.1
- methylthio: COC(=O)c1cccc(S(=O)(=O)NCSC)c1; COC(=O)c1cccc([S](=O)=O)c1 + CSC[NH]; 74.3
- formyl: COC(=O)c1cccc(S(=O)(=O)NCC=O)c1; COC(=O)c1cccc([S](=O)=O)c1 + [NH]CC=O; 74.5
- carboxy: COC(=O)c1cccc(S(=O)(=O)NCC(=O)O)c1; COC(=O)c1cccc([S](=O)=O)c1 + [NH]CC(=O)O; 74.6
- H: CNS(=O)(=O)c1cccc(C(=O)OC)c1; C[NH] + COC(=O)c1cccc([S](=O)=O)c1; 74.6
- bromo: COC(=O)c1cccc(S(=O)(=O)NCBr)c1; COC(=O)c1cccc([S](=O)=O)c1 + [NH]CBr; 74.7
- isopropyl: COC(=O)c1cccc(S(=O)(=O)NCC(C)C)c1; COC(=O)c1cccc([S](=O)=O)c1 + CC(C)C[NH]; 74.8
- cyclopropyl: COC(=O)c1cccc(S(=O)(=O)NCC2CC2)c1; COC(=O)c1cccc([S](=O)=O)c1 + [NH]CC1CC1; 75.4
- aminomethyl: COC(=O)c1cccc(S(=O)(=O)NCCN)c1; COC(=O)c1cccc([S](=O)=O)c1 + [NH]CCN; 76.0